Distorted molecules: calculated positions (Å), relaxed positions (Å), forces (eV/Å, ±0.009) and work on the way back, half of force times distance (eV); atoms in the order of the SMILES, hydrogens last

CC(C)[C@@H](CN)C[SiH3]:

atom  x (Å)  y (Å)  z (Å)  x0 (Å)  y0 (Å)  z0 (Å)  Fx (eV/Å)  Fy (eV/Å)  Fz (eV/Å)  work (eV)
C1    -1.29  -0.91  1.60   -1.26   -0.90   1.49    -1.14      -3.26      -2.35      0.10
C2    -0.05  -0.13  1.21   -0.03   -0.04   1.17    -1.15      3.08       -0.72      0.14
C3    1.17   -0.50  1.94   1.17    -0.52   1.98    0.20       -3.16      0.74       0.05
C4    0.23   0.04   -0.33  0.28    0.04    -0.33   8.01       -4.09      5.43       0.20
C5    0.40   -1.30  -0.95  0.42    -1.34   -0.98   0.11       -2.89      -0.80      0.07
N6    1.09   -1.07  -2.24  1.03    -1.21   -2.30   -2.06      -5.62      -3.60      0.56
C7    -0.55  0.93   -0.89  -0.74   0.88    -1.11   -10.03     1.18       -9.46      1.96
Si8   -0.60  2.67   -0.75  -0.71   2.72    -0.77   -5.55      0.76       -1.02      0.33
H9    -1.59  -0.70  2.62   -1.49   -0.84   2.55    0.16       -0.37      0.06       0.03
H10   -2.23  -0.72  0.93   -2.14   -0.57   0.94    1.78       0.05       1.08       0.09
H11   -1.08  -2.10  1.38   -1.08   -1.94   1.25    -0.55      2.71       1.05       0.15
H12   -0.34  0.91   1.49   -0.25   0.98    1.50    0.41       -0.42      0.13       0.00
H13   1.05   -0.48  3.03   0.96    -0.45   3.05    -0.25      -0.24      -0.18      0.01
H14   2.00   0.14   1.75   2.05    0.08    1.77    0.68       0.28       -0.60      0.00
H15   1.37   -1.62  1.63   1.41    -1.56   1.76    0.24       2.07       0.79       0.12
H16   1.28   0.60   -0.40  1.26    0.52    -0.42   -1.33      -1.63      0.58       0.07
H17   -0.70  -1.79  -1.03  -0.57   -1.77   -1.11   2.32       1.19       -0.73      0.19
H18   0.99   -2.19  -0.47  0.98    -2.01   -0.31   -0.99      2.11       0.37       0.22
H19   1.13   -2.24  -2.76  1.03    -2.10   -2.78   -0.57      4.32       1.54       0.32
H20   2.08   -0.99  -2.33  2.00    -0.94   -2.20   0.84       0.58       1.48       0.08
H21   -0.60  0.85   -2.29  -0.54   0.76    -2.18   0.99       0.23       3.61       0.22
H22   -1.72  0.49   -1.00  -1.75   0.50    -0.94   2.29       1.22       0.94       0.00
H23   0.59   3.14   -0.86  0.67    3.24    -0.95   5.04       2.10       -0.53      0.33
H24   -1.54  3.31   -1.87  -1.61   3.42    -1.70   0.96       -0.74      1.15       0.02
H25   -1.13  3.05   0.52   -1.13   3.06    0.61    -0.42      0.54       1.05       0.05

Sum of the work: 5.32 eV. Energy above the relaxed shape: 5.70 eV

C=C(C)[C@@H]1CCC=C[C@@H]1C(F)(F)F:

atom  x (Å)  y (Å)  z (Å)  x0 (Å)  y0 (Å)  z0 (Å)  Fx (eV/Å)  Fy (eV/Å)  Fz (eV/Å)  work (eV)
C1    1.38   -0.87  -2.03  1.41    -0.89   -1.98   -2.43      -3.08      3.68       0.09
C2    1.23   0.08   -1.14  1.25    0.13    -1.15   0.21       3.40       -0.87      0.09
C3    1.83   1.51   -1.47  1.84    1.49    -1.45   -0.17      -1.88      0.65       0.02
C4    0.44   0.05   0.13   0.52    0.02    0.17    4.26       -2.03      2.26       0.25
C5    0.35   -1.44  0.66   0.28    -1.42   0.64    -2.49      0.57       -3.48      0.13
C6    -0.10  -1.47  2.03   -0.18   -1.43   2.09    -2.58      -0.57      4.86       0.24
C7    -1.23  -0.45  2.35   -1.25   -0.41   2.35    -1.27      1.39       -1.52      0.04
C8    -1.62  0.55   1.44   -1.53   0.59    1.52    4.43       -4.85      2.30       0.19
C9    -0.81  0.84   0.25   -0.78   0.85    0.23    -0.80      2.04       -2.20      0.02
C10   -1.72  0.72   -1.01  -1.72   0.67    -0.95   0.21       -3.38      4.91       0.23
F11   -1.17  1.16   -2.05  -1.21   1.18    -2.08   0.23       1.08       -2.86      0.05
F12   -2.04  -0.63  -1.13  -2.03   -0.61   -1.20   0.23       1.08       -0.87      0.04
F13   -2.87  1.29   -0.69  -2.88   1.31    -0.74   -0.91      1.04       -1.04      0.04
H14   1.87   -0.76  -2.91  1.95    -0.77   -2.91   1.65       0.35       -2.75      0.06
H15   0.97   -1.88  -1.73  1.00    -1.87   -1.78   0.62       1.27       -0.98      0.04
H16   2.41   1.47   -2.39  2.35    1.48    -2.41   -0.38      0.15       0.12       0.01
H17   2.53   1.71   -0.65  2.55    1.78    -0.68   -0.34      0.45       -0.22      0.02
H18   1.00   2.23   -1.51  1.06    2.25    -1.49   0.48       0.17       -0.01      0.02
H19   1.19   0.50   0.92   1.17    0.49    0.92    -1.32      -0.40      -1.23      0.02
H20   1.24   -2.02  0.57   1.21    -1.98   0.54    0.76       0.00       -0.50      0.00
H21   -0.49  -1.91  -0.02  -0.47   -1.90   0.01    1.65       0.49       1.40       0.04
H22   -0.57  -2.49  2.32   -0.56   -2.42   2.36    1.02       1.45       -0.53      0.05
H23   0.68   -1.27  2.85   0.66    -1.24   2.76    -0.56      -0.32      -1.39      0.06
H24   -1.83  -0.56  3.31   -1.81   -0.49   3.27    1.03       0.11       -1.31      0.04
H25   -2.27  1.25   1.72   -2.32   1.29    1.76    -3.10      2.65       1.11       0.15
H26   -0.51  1.94   0.18   -0.52   1.91    0.20    -0.42      -1.18      0.47       0.02

Sum of the work: 1.96 eV. Energy above the relaxed shape: 2.02 eV